Electron affinities of radicals, computed (gas phase, 298.15 K, ±2 kJ/mol):

radical	anion	electron affinity (kJ/mol)
CC(C)(C)C1CCN(C[O])C(=O)C1	CC(C)(C)C1CCN(C[O-])C(=O)C1	236.3
CC(C)(C)C1[CH]C(=O)N(CO)CC1	CC(C)(C)C1[CH-]C(=O)N(CO)CC1	174.7
[NH]C(=O)CC(=O)NCF	[NH-]C(=O)CC(=O)NCF	353.7
NC(=O)[CH]C(=O)NCF	NC(=O)[CH-]C(=O)NCF	273.6
NC(=O)CC(=O)[N]CF	NC(=O)CC(=O)[N-]CF	355.3